Computed conformers of NC[C@H]1C[C@H](Br)C[C@@H]2OCC[C@@H]12 (gas phase, atoms numbered as in the SMILES, hydrogens last, machine-learned potential, ±0.4 kJ/mol)

| conformer | shape | ΔE (kJ/mol) |
| --- | --- | --- |
| 1 | H13-N1-C2-C3 -176°; N1-C2-C3-C4 60°; C2 on C3 axial; Br6 on C5 equatorial; O9 on C8 equatorial; C11 on C12 equatorial | 0.0 |
| 2 | H13-N1-C2-C3 177°; N1-C2-C3-C4 158°; C2 on C3 axial; Br6 on C5 equatorial; O9 on C8 equatorial; C11 on C12 equatorial | 1.8 |
| 3 | H13-N1-C2-C3 161°; N1-C2-C3-C4 -60°; C2 on C3 axial; Br6 on C5 equatorial; O9 on C8 equatorial; C11 on C12 equatorial | 4.4 |
| 4 | H13-N1-C2-C3 -176°; N1-C2-C3-C4 149°; C2 on C3 axial; Br6 on C5 equatorial; O9 on C8 equatorial; C11 on C12 equatorial | 5.1 |
| 5 | H13-N1-C2-C3 -59°; N1-C2-C3-C4 -61°; C2 on C3 axial; Br6 on C5 equatorial; O9 on C8 equatorial; C11 on C12 equatorial | 13.0 |